A distorted molecule, computed positions (Å) and forces (eV/Å, ±0.009). Atoms in the order of the SMILES, hydrogens last

**SC/C=C\c1ccc(Cl)cc1**

Energy above the relaxed shape: 0.547 eV

| atom | x (Å) | y (Å) | z (Å) | Fx (eV/Å) | Fy (eV/Å) | Fz (eV/Å) |
| --- | --- | --- | --- | --- | --- | --- |
| S1 | 2.243 | 2.845 | -0.977 | -0.013 | 0.003 | 0.002 |
| C2 | 2.067 | 1.575 | 0.322 | 0.036 | -0.025 | 0.034 |
| C3 | 0.881 | 1.819 | 1.188 | 0.067 | 0.000 | -0.136 |
| C4 | -0.240 | 1.084 | 1.227 | -0.156 | 1.389 | 1.986 |
| C5 | -0.604 | -0.091 | 0.559 | 1.956 | -0.889 | -7.011 |
| C6 | -1.282 | -1.147 | 1.027 | -1.077 | -0.633 | 2.185 |
| C7 | -1.616 | -2.296 | 0.325 | 0.121 | -0.281 | -0.826 |
| C8 | -1.246 | -2.404 | -1.010 | -0.358 | -0.330 | 0.671 |
| Cl9 | -1.655 | -3.831 | -1.897 | 0.007 | 0.016 | -0.012 |
| C10 | -0.563 | -1.375 | -1.645 | 0.320 | 0.848 | 0.281 |
| C11 | -0.233 | -0.233 | -0.927 | -0.713 | -0.156 | 2.418 |
| H12 | 0.968 | 2.821 | -1.382 | -0.001 | -0.003 | -0.004 |
| H13 | 2.054 | 0.586 | -0.124 | -0.005 | -0.022 | -0.012 |
| H14 | 2.983 | 1.673 | 0.905 | 0.004 | 0.005 | 0.004 |
| H15 | 0.950 | 2.674 | 1.849 | -0.056 | 0.012 | -0.079 |
| H16 | -0.989 | 1.366 | 1.959 | 0.115 | 0.317 | 0.199 |
| H17 | -1.569 | -1.059 | 2.066 | -0.234 | -0.352 | 0.184 |
| H18 | -2.156 | -3.101 | 0.799 | 0.009 | 0.033 | 0.029 |
| H19 | -0.303 | -1.467 | -2.689 | 0.008 | 0.032 | -0.008 |
| H20 | 0.274 | 0.573 | -1.439 | -0.030 | 0.039 | 0.096 |